Reaction energies, computed (isolated molecules, 298.15 K, from a machine-learned potential, ±0.7 kcal/mol)

reaction	heat of reaction (kcal/mol)
C#CCOc1cccc(C(F)(F)F)c1 + [H][H] ⇌ C=CCOc1cccc(C(F)(F)F)c1	-42.9
CN(C)CC#CCCl + O ⇌ CN(C)CC#CCO + Cl	5.3
CCNc1cc(OCC)nc(C(F)(F)F)n1 + ClCl ⇌ CCOc1cc(NCCCl)nc(C(F)(F)F)n1 + Cl	-29.1
O=[N+]([O-])C1C=CC(c2ccc(Cl)cc2)C=C1 + [H][H] ⇌ O=[N+]([O-])C1C=CC(c2ccc(Cl)cc2)CC1	-27.9
C=CCS(=O)(=O)NCC + Br ⇌ CCNS(=O)(=O)CC(C)Br	-17.7
COc1c[nH]c(Cl)n1 + ClCl ⇌ COc1nc(Cl)[nH]c1Cl + Cl	-24.7